Acidities, calculated (isolated molecules, 298.15 K, from a machine-learned potential, ±3 kJ/mol)

c1cc2nn[nH]c2cn1

| ion formed | atom | deprotonation enthalpy (kJ/mol) |
| --- | --- | --- |
| c1cc2nn[n-]c2cn1 | N | 1372 |

O=C(O)Cc1cccc(OP(=O)(O)O)c1

| ion formed | atom | deprotonation enthalpy (kJ/mol) |
| --- | --- | --- |
| O=C([O-])Cc1cccc(OP(=O)(O)O)c1 | O | 1343 |
| O=C(O)Cc1cccc(OP(=O)([O-])O)c1 | O | 1347 |
| O=C(O)[CH-]c1cccc(OP(=O)(O)O)c1 | C | 1412 |

CN(C)c1ccc(S)c(-c2ccccc2)c1

| ion formed | atom | deprotonation enthalpy (kJ/mol) |
| --- | --- | --- |
| CN(C)c1ccc([S-])c(-c2ccccc2)c1 | S | 1421 |